# Calculated isomers of C14H23N5OS (gas phase, 298.15 K, ±0.013 eV)

isomer: enthalpy above the lowest of these (eV)
- CN(c1nc2c([nH]1)CC[C@@H]2CN)C1(/C=N\O)CCSCC1: 0.129
- CN(c1nc2c([nH]1)CC[C@@H]2CN)C1(/C=N/O)CCSCC1: 0.000